**Computed conformers (gas phase, atoms numbered as in the SMILES, hydrogens last, ±0.4 kJ/mol)**

CCOC(=S)C[N+](=O)[O-]

conformer: shape, relative energy (kJ/mol)
- 1: C1-C2-O3-C4 -178°; C2-O3-C4-S5 -3°; O3-C4-C6-N7 -38°; C4-C6-N7-O8 117°, 0.00
- 2: C1-C2-O3-C4 -178°; C2-O3-C4-S5 -4°; O3-C4-C6-N7 -43°; C4-C6-N7-O8 125°, 0.08
- 3: C1-C2-O3-C4 -84°; C2-O3-C4-S5 -6°; O3-C4-C6-N7 -47°; C4-C6-N7-O8 -52°, 2.12
- 4: C1-C2-O3-C4 87°; C2-O3-C4-S5 -3°; O3-C4-C6-N7 -42°; C4-C6-N7-O8 124°, 3.01

CCOC(=S)C[Si](C)(C)C

- 1: C1-C2-O3-C4 -178°; C2-O3-C4-S5 -1°; O3-C4-C6-Si7 -90°; C4-C6-Si7-C8 -73°, 0.00
- 2: C1-C2-O3-C4 -179°; C2-O3-C4-S5 0°; O3-C4-C6-Si7 79°; C4-C6-Si7-C8 -77°, 2.08
- 3: C1-C2-O3-C4 87°; C2-O3-C4-S5 0°; O3-C4-C6-Si7 -92°; C4-C6-Si7-C8 45°, 2.82

CN(C)CC(=S)OCBr

- 1: C1-N2-C4-C5 67°; N2-C4-C5-S6 -90°; C4-C5-O7-C8 -178°; C5-O7-C8-Br9 -84°, 0.00
- 2: C1-N2-C4-C5 -172°; N2-C4-C5-S6 -125°; C4-C5-O7-C8 -177°; C5-O7-C8-Br9 83°, 0.18
- 3: C1-N2-C4-C5 168°; N2-C4-C5-S6 124°; C4-C5-O7-C8 -178°; C5-O7-C8-Br9 84°, 1.11
- 4: C1-N2-C4-C5 -66°; N2-C4-C5-S6 -73°; C4-C5-O7-C8 -176°; C5-O7-C8-Br9 83°, 4.10
- 5: C1-N2-C4-C5 64°; N2-C4-C5-S6 -95°; C4-C5-O7-C8 -175°; C5-O7-C8-Br9 175°, 4.11

CN(C)CC(=S)OCC(F)F

- 1: C1-N2-C4-C5 65°; N2-C4-C5-S6 94°; C4-C5-O7-C8 174°; C5-O7-C8-C9 -176°; O7-C8-C9-F10 67°, 0.00
- 2: C1-N2-C4-C5 68°; N2-C4-C5-S6 97°; C4-C5-O7-C8 178°; C5-O7-C8-C9 -84°; O7-C8-C9-F10 -63°, 0.68
- 3: C1-N2-C4-C5 65°; N2-C4-C5-S6 -93°; C4-C5-O7-C8 -177°; C5-O7-C8-C9 178°; O7-C8-C9-F10 -175°, 0.95
- 4: C1-N2-C4-C5 -170°; N2-C4-C5-S6 -122°; C4-C5-O7-C8 180°; C5-O7-C8-C9 -179°; O7-C8-C9-F10 -174°, 2.02